Conformers, calculated (gas phase, atoms numbered as in the SMILES, hydrogens last, machine-learned potential, ±0.1 kcal/mol)

N#Cc1ccc(/C=N/OC(=O)CC2CC2)cc1:

conformer,shape,relative energy (kcal/mol)
1,C5-C6-C7-N8 -179°; C7-N8-O9-C10 178°; N8-O9-C10-O11 -3°; O9-C10-C12-C13 164°; C10-C12-C13-C14 -156°,0.00
2,C5-C6-C7-N8 0°; C7-N8-O9-C10 178°; N8-O9-C10-O11 2°; O9-C10-C12-C13 -174°; C10-C12-C13-C14 157°,0.03
3,C5-C6-C7-N8 1°; C7-N8-O9-C10 -176°; N8-O9-C10-O11 3°; O9-C10-C12-C13 78°; C10-C12-C13-C14 147°,0.21
4,C5-C6-C7-N8 -1°; C7-N8-O9-C10 178°; N8-O9-C10-O11 -180°; O9-C10-C12-C13 178°; C10-C12-C13-C14 -87°,0.56
5,C5-C6-C7-N8 2°; C7-N8-O9-C10 -178°; N8-O9-C10-O11 -178°; O9-C10-C12-C13 74°; C10-C12-C13-C14 75°,0.70

N#Cc1ccc(/C=N\OC(=O)CC2CC2)cc1:

conformer,shape,relative energy (kcal/mol)
1,C5-C6-C7-N8 174°; C7-N8-O9-C10 -176°; N8-O9-C10-O11 -179°; O9-C10-C12-C13 -179°; C10-C12-C13-C14 157°,0.00
2,C5-C6-C7-N8 0°; C7-N8-O9-C10 178°; N8-O9-C10-O11 177°; O9-C10-C12-C13 -74°; C10-C12-C13-C14 -72°,0.18
3,C5-C6-C7-N8 10°; C7-N8-O9-C10 178°; N8-O9-C10-O11 -2°; O9-C10-C12-C13 167°; C10-C12-C13-C14 -158°,0.86
4,C5-C6-C7-N8 23°; C7-N8-O9-C10 -173°; N8-O9-C10-O11 6°; O9-C10-C12-C13 -29°; C10-C12-C13-C14 -76°,0.90